Calculated vibrations (gas phase, harmonic):

**N#C/C(C[C@H]1CO1)=N/O, C5H6N2O2**

Harmonic vibrations (cm^-1): 20, 66, 128, 172, 222, 274, 378, 416, 430, 490, 541, 568, 630, 824, 832, 881, 913, 997, 1018, 1074, 1118, 1164, 1182, 1206, 1277, 1295, 1332, 1412, 1446, 1486, 1536, 1667, 2284, 3080, 3118, 3136, 3149, 3216, 3832
Zero-point energy: 69.8 kcal/mol
Entropy at 298.15 K (vibrations below 60 cm^-1 counted as 60): 391.6 J/(mol K)
Rotational constants (GHz): 2.078, 1.295, 0.859

**N#C/C(C[C@H]1CO1)=N\O, C5H6N2O2**

Harmonic vibrations (cm^-1): 44, 72, 119, 158, 268, 276, 323, 366, 418, 450, 477, 640, 716, 763, 830, 881, 907, 988, 1035, 1078, 1119, 1164, 1181, 1217, 1280, 1293, 1329, 1413, 1448, 1479, 1536, 1670, 2275, 3062, 3120, 3123, 3141, 3219, 3831
Zero-point energy: 69.6 kcal/mol
Entropy at 298.15 K (vibrations below 60 cm^-1 counted as 60): 392.5 J/(mol K)
Rotational constants (GHz): 3.144, 1.020, 0.817

**ONc1cc2c(F)nnnc2cc1C[C@H](S)c1nn[nH]n1, C10H9FN8OS**

Harmonic vibrations (cm^-1): 23, 24, 46, 52, 75, 96, 139, 154, 164, 172, 198, 202, 256, 274, 293, 319, 343, 375, 380, 416, 443, 489, 513, 527, 569, 571, 590, 602, 643, 659, 683, 711, 734, 747, 776, 790, 808, 814, 878, 900, 919, 927, 955, 980, 983, 1033, 1050, 1059, 1077, 1100, 1140, 1154, 1186, 1190, 1236, 1246, 1266, 1266, 1269, 1293, 1315, 1350, 1381, 1393, 1398, 1437, 1465, 1474, 1486, 1509, 1530, 1552, 1592, 1627, 1677, 2697, 3056, 3098, 3114, 3198, 3246, 3519, 3657, 3817
Zero-point energy: 130.6 kcal/mol
Entropy at 298.15 K (vibrations below 60 cm^-1 counted as 60): 573.2 J/(mol K)
Rotational constants (GHz): 0.438, 0.195, 0.152

**C[Si](C)(C)CC(=O)OCC(F)(F)F, C7H13F3O2Si**

Harmonic vibrations (cm^-1): 21, 40, 50, 63, 78, 112, 145, 157, 162, 169, 183, 218, 221, 240, 272, 277, 349, 385, 478, 535, 549, 570, 643, 673, 682, 690, 698, 712, 723, 738, 809, 822, 855, 860, 875, 879, 899, 1004, 1082, 1134, 1165, 1209, 1216, 1257, 1292, 1296, 1302, 1323, 1343, 1437, 1452, 1456, 1458, 1460, 1470, 1471, 1476, 1486, 1801, 3029, 3030, 3032, 3069, 3100, 3110, 3112, 3113, 3115, 3118, 3127, 3136, 3167
Zero-point energy: 123.9 kcal/mol
Entropy at 298.15 K (vibrations below 60 cm^-1 counted as 60): 540.1 J/(mol K)
Rotational constants (GHz): 1.211, 0.402, 0.369

**C#CC1=NNCC1, C5H6N2**

Harmonic vibrations (cm^-1): 140, 160, 242, 446, 505, 520, 563, 626, 655, 665, 766, 866, 927, 968, 1040, 1080, 1081, 1189, 1201, 1280, 1339, 1360, 1444, 1486, 1518, 1606, 2165, 3012, 3048, 3128, 3135, 3464, 3583
Zero-point energy: 64.6 kcal/mol
Entropy at 298.15 K (vibrations below 60 cm^-1 counted as 60): 328.4 J/(mol K)
Rotational constants (GHz): 7.941, 1.881, 1.567

**C=C[C@H](S/C=C\OC(C)=O)C(=O)O, C8H10O4S**

Harmonic vibrations (cm^-1): 15, 32, 58, 61, 72, 78, 93, 128, 157, 190, 225, 240, 284, 390, 416, 457, 479, 578, 594, 596, 621, 665, 678, 713, 738, 770, 838, 919, 919, 946, 967, 996, 1003, 1011, 1071, 1094, 1138, 1182, 1232, 1238, 1259, 1279, 1323, 1355, 1406, 1411, 1466, 1480, 1487, 1682, 1690, 1803, 1821, 3068, 3105, 3144, 3148, 3185, 3188, 3206, 3244, 3248, 3767
Zero-point energy: 108.1 kcal/mol
Entropy at 298.15 K (vibrations below 60 cm^-1 counted as 60): 521.7 J/(mol K)
Rotational constants (GHz): 1.369, 0.299, 0.284